# Computed vibrations (isolated molecules, harmonic)

## C=Cc1cc2ncc(C)nc2c(C(=O)[C@H]2OCCCS2)c1[N+](=O)[O-], C16H15N3O4S

Vibrational wavenumbers, cm⁻¹: 32, 45, 53, 56, 64, 72, 86, 92, 113, 128, 156, 160, 183, 201, 216, 227, 246, 288, 299, 320, 330, 368, 370, 397, 408, 439, 459, 466, 492, 516, 554, 562, 597, 606, 623, 652, 672, 689, 694, 746, 762, 800, 815, 836, 841, 848, 873, 885, 906, 914, 944, 945, 953, 978, 992, 1021, 1046, 1060, 1062, 1064, 1079, 1104, 1123, 1130, 1189, 1213, 1220, 1229, 1243, 1281, 1315, 1324, 1330, 1332, 1350, 1363, 1383, 1387, 1406, 1415, 1423, 1438, 1460, 1473, 1478, 1481, 1485, 1489, 1509, 1516, 1599, 1608, 1629, 1649, 1677, 1763, 3035, 3038, 3045, 3052, 3095, 3096, 3111, 3116, 3120, 3153, 3159, 3160, 3195, 3206, 3249
Zero-point energy: 772 kJ/mol
Entropy at 298.15 K (vibrations below 60 cm^-1 counted as 60): 644.2 J/(mol K)
Rotational constants (GHz): 0.276, 0.229, 0.148

## CS(=O)(=O)c1cccc(/C=C/Br)c1, C9H9BrO2S

Vibrational wavenumbers, cm⁻¹: 27, 49, 64, 91, 119, 178, 201, 221, 262, 271, 307, 317, 380, 430, 450, 489, 538, 581, 586, 696, 698, 772, 782, 794, 830, 916, 923, 943, 966, 975, 979, 1004, 1013, 1108, 1117, 1184, 1187, 1218, 1260, 1300, 1334, 1342, 1352, 1381, 1458, 1460, 1463, 1509, 1616, 1644, 1658, 3060, 3166, 3173, 3176, 3181, 3201, 3201, 3215, 3221
Zero-point energy: 425 kJ/mol
Entropy at 298.15 K (vibrations below 60 cm^-1 counted as 60): 485.8 J/(mol K)
Rotational constants (GHz): 1.093, 0.192, 0.170

## CS(=O)(=O)c1cccc(/C=C\Br)c1, C9H9BrO2S

Vibrational wavenumbers, cm⁻¹: 20, 36, 54, 113, 137, 185, 214, 240, 264, 310, 317, 392, 422, 444, 474, 504, 542, 566, 604, 679, 699, 724, 733, 788, 820, 902, 936, 943, 952, 976, 980, 1006, 1014, 1108, 1119, 1178, 1187, 1202, 1240, 1311, 1341, 1352, 1359, 1380, 1456, 1460, 1463, 1509, 1618, 1643, 1666, 3058, 3149, 3164, 3174, 3180, 3202, 3216, 3217, 3230
Zero-point energy: 426 kJ/mol
Entropy at 298.15 K (vibrations below 60 cm^-1 counted as 60): 476.2 J/(mol K)
Rotational constants (GHz): 0.800, 0.330, 0.254

## CCc1cc(C(C)(C)CC[C@]2(NC(C)=O)CCCC[C@@H]2CO)sn1, C19H32N2O2S

Vibrational wavenumbers, cm⁻¹: 5, 15, 22, 24, 41, 51, 74, 94, 100, 102, 136, 137, 149, 170, 184, 204, 212, 225, 234, 245, 255, 274, 278, 298, 304, 306, 316, 328, 333, 351, 377, 396, 415, 457, 470, 480, 488, 513, 532, 564, 570, 590, 600, 618, 646, 661, 715, 724, 764, 786, 793, 816, 840, 847, 853, 878, 881, 893, 936, 945, 950, 961, 975, 985, 989, 1002, 1023, 1031, 1041, 1052, 1057, 1067, 1084, 1088, 1094, 1101, 1108, 1110, 1122, 1141, 1160, 1172, 1180, 1199, 1221, 1236, 1245, 1252, 1294, 1294, 1298, 1306, 1316, 1318, 1329, 1341, 1354, 1372, 1378, 1389, 1391, 1395, 1400, 1401, 1403, 1409, 1418, 1419, 1423, 1435, 1453, 1478, 1482, 1487, 1489, 1492, 1494, 1494, 1496, 1500, 1503, 1507, 1508, 1510, 1513, 1516, 1521, 1578, 1580, 1736, 2989, 3018, 3022, 3023, 3026, 3028, 3029, 3032, 3032, 3032, 3036, 3051, 3051, 3062, 3064, 3075, 3077, 3082, 3097, 3105, 3108, 3110, 3114, 3116, 3127, 3127, 3135, 3148, 3159, 3215, 3559, 3842
Zero-point energy: 1294 kJ/mol
Entropy at 298.15 K (vibrations below 60 cm^-1 counted as 60): 719.8 J/(mol K)
Rotational constants (GHz): 0.303, 0.154, 0.144

## C=CN(C)[C@]1(/C=C/c2ncn[nH]2)[C@H](NO)N[C@H]1SC, C11H18N6OS

Vibrational wavenumbers, cm⁻¹: 27, 39, 54, 70, 79, 96, 102, 119, 151, 158, 161, 194, 198, 214, 230, 238, 272, 279, 301, 312, 326, 355, 366, 406, 441, 470, 536, 544, 595, 637, 668, 687, 700, 717, 735, 739, 803, 821, 830, 864, 889, 907, 959, 969, 976, 982, 987, 995, 1008, 1015, 1023, 1035, 1042, 1054, 1075, 1103, 1131, 1150, 1155, 1197, 1206, 1238, 1275, 1283, 1301, 1313, 1319, 1325, 1330, 1330, 1344, 1354, 1369, 1370, 1393, 1428, 1449, 1477, 1479, 1486, 1491, 1499, 1500, 1526, 1572, 1679, 1715, 3008, 3014, 3048, 3081, 3089, 3140, 3146, 3149, 3152, 3175, 3187, 3198, 3269, 3274, 3487, 3538, 3674, 3836
Zero-point energy: 794 kJ/mol
Entropy at 298.15 K (vibrations below 60 cm^-1 counted as 60): 605.8 J/(mol K)
Rotational constants (GHz): 0.462, 0.224, 0.202

## C=CN(C)[C@]1(/C=C/c2ncn[nH]2)[C@@H](NO)N[C@@H]1SC, C11H18N6OS

Vibrational wavenumbers, cm⁻¹: 18, 38, 48, 56, 74, 88, 90, 96, 132, 146, 157, 168, 186, 216, 233, 244, 255, 262, 312, 339, 354, 369, 383, 406, 430, 503, 513, 532, 553, 640, 670, 688, 712, 733, 736, 737, 783, 811, 835, 849, 904, 906, 934, 962, 976, 977, 980, 989, 993, 1027, 1041, 1048, 1050, 1060, 1080, 1117, 1132, 1154, 1167, 1207, 1234, 1258, 1275, 1279, 1294, 1302, 1303, 1318, 1323, 1335, 1345, 1361, 1365, 1374, 1393, 1429, 1448, 1477, 1480, 1488, 1489, 1493, 1502, 1525, 1570, 1680, 1707, 2978, 3041, 3059, 3064, 3093, 3125, 3141, 3146, 3172, 3174, 3182, 3194, 3267, 3275, 3468, 3534, 3676, 3834
Zero-point energy: 793 kJ/mol
Entropy at 298.15 K (vibrations below 60 cm^-1 counted as 60): 614.2 J/(mol K)
Rotational constants (GHz): 0.457, 0.209, 0.203